# Calculated reaction enthalpies from bond strengths (gas phase, 298.15 K, bond dissociation enthalpies in kcal/mol, ±0.5 kcal/mol)

N#CCc1cnn[nH]1 + O → N#CCO + c1c[nH]nn1; broken C-C in N#CCc1cnn[nH]1 102.3, O-H in O 118.6; formed C-O in N#CCO 83.3, C-H in c1c[nH]nn1 121.4; ΔH 220.9 - 204.7 = 16.2 kcal/mol

CN(C)c1cccc(S(=O)(=O)NCC(N)=O)c1 + ClCl → CN(C)c1cccc(S(=O)(=O)NCCl)c1 + NC(=O)Cl; broken C-C in CN(C)c1cccc(S(=O)(=O)NCC(N)=O)c1 83.7, Cl-Cl in ClCl 57.8; formed C-Cl in CN(C)c1cccc(S(=O)(=O)NCCl)c1 80.5, C-Cl in NC(=O)Cl 84.4; ΔH 141.5 - 164.9 = -23.4 kcal/mol

COCCCCCC(C)=O + CCl → CCCCCCOC + CC(=O)Cl; broken C-C in COCCCCCC(C)=O 83.5, C-Cl in CCl 83.6; formed C-C in CCCCCCOC 88.8, C-Cl in CC(=O)Cl 84.2; ΔH 167.1 - 173.0 = -5.9 kcal/mol